Calculated interaction energies of C[P@@H]CF and c1cc[nH]c1, C···N (isolated molecules, molecules kept rigid in the shapes that they have in contact, zero with the same shapes far apart, ±0.4 kJ/mol):

distance (Å),interaction energy (kJ/mol)
2.90,-9.4
3.10,-19.2
3.30,-21.3
3.50,-20.1
3.70,-17.7
4.00,-13.7
4.30,-10.3
4.80,-6.4
5.30,-4.1
6.30,-1.9
7.30,-1.0
9.30,-0.4